Geometry (computed, gas phase, Å, at the energy minimum)

32
C11H20O
C 0.5118 2.1731 1.5474
H -0.4426 -2.8312 0.4148
C -2.3019 0.2918 1.0691
C -1.8201 1.6377 1.5848
H -0.0091 -0.6561 1.5089
C -1.4542 -0.3472 -0.0310
H 1.8058 -1.5336 -3.0122
C -0.0257 -0.7180 0.4213
H 0.4302 0.3270 -2.1688
C 1.0543 0.2467 -0.1100
H 1.5805 2.3159 -0.2694
H -2.3491 -0.3930 1.9199
H -3.3274 0.4228 0.7124
C 1.3182 0.0259 -1.6025
H -0.1149 2.0067 -0.5026
H 0.3506 3.2582 1.5573
C 0.7428 1.7248 0.1134
H 2.5939 -1.6965 -1.4514
C 0.5499 -2.3497 -1.4478
H 1.3941 1.9630 2.1524
H 2.1261 0.6878 -1.9236
H 0.7991 -3.3895 -1.6646
H -1.9697 -1.2532 -0.3589
H 1.2603 -2.4352 0.5686
H -1.7831 2.3730 0.7757
H -2.5252 2.0110 2.3304
H -0.3768 -2.1275 -1.9859
C 1.6529 -1.4212 -1.9377
H 1.9807 0.0093 0.4287
C 0.3372 -2.1597 0.0482
H -1.4335 0.3093 -0.9052
O -0.5549 1.5277 2.2180
SMILES: C1CC[C@H]2CCOCCC[C@H]2C1

32
C11H20O
C -0.0745 2.5798 1.4167
C -1.0051 -2.1193 -1.3225
C -1.5133 2.1192 1.2163
H 1.0922 -2.6141 -1.5205
H -0.1908 -0.3458 -2.2544
H 0.1682 3.3363 0.6643
H 0.7225 0.6971 2.0837
C 1.8209 -0.3256 -0.3236
H -1.4954 2.0641 -0.9393
H -1.8038 -2.3560 -0.6151
H 0.8556 1.4784 -0.8494
H -2.1934 2.9716 1.2602
C 1.8033 -1.5695 0.5513
C 0.8977 1.4142 1.2755
O 0.6109 -2.3291 0.4773
H -0.9137 -0.4688 0.6321
H 2.6614 -2.1995 0.2864
H 1.9039 -1.3021 1.6025
H -1.7912 1.4485 2.0349
H 1.9268 1.7674 1.3801
H -1.2742 -2.5928 -2.2709
C -1.6767 1.3769 -0.1049
C -0.9492 -0.6033 -1.5089
C -0.7138 0.1939 -0.2141
C 0.7268 0.7127 -0.0716
H 0.0400 3.0553 2.3922
C 0.2671 -2.7823 -0.8228
H 2.7926 0.1547 -0.1725
H -1.9040 -0.2936 -1.9409
H 0.1100 -3.8613 -0.7607
H -2.7038 1.0191 -0.2089
H 1.8031 -0.6262 -1.3724
SMILES: C1CC[C@H]2CCOCCC[C@@H]2C1